Calculated heats of reaction (isolated molecules, 298.15 K, ±0.7 kcal/mol):

{"reaction": "C#Cc1nc(O)cc(SC)n1 + chlorine (ClCl) = C#Cc1nc(O)cc(SCCl)n1 + hydrogen chloride (Cl)", "type": "chlorination of a saturated carbon", "reaction_enthalpy_kcal_per_mol": -25.3, "gibbs_energy_of_reaction_kcal_per_mol": -24.4, "log10_k": 17.9}
{"reaction": "C#Cc1nc(O)cc(SC)n1 + hydrogen peroxide (OO) = C#Cc1nc(O)cc(S(C)=O)n1 + water (O)", "type": "oxidation of the sulfur atom with hydrogen peroxide", "reaction_enthalpy_kcal_per_mol": -47.0, "gibbs_energy_of_reaction_kcal_per_mol": -45.4, "log10_k": 33.3}